Enthalpies of isomers of C14H19N3O4, computed (gas phase, 298.15 K, ±0.3 kcal/mol):

isomer: enthalpy above the lowest of these (kcal/mol)
- COC(=O)[C@@H]1C[C@@H]2[C@H](CCC[C@H]2C(=O)Nc2c[nH]cn2)O1: 1.0
- COC(=O)[C@@H]1C[C@@H]2[C@@H](CCC[C@H]2C(=O)Nc2c[nH]cn2)O1: 0.0
- COC(=O)[C@@H]1C[C@H]2[C@@H](C(=O)Nc3c[nH]cn3)CCC[C@H]2O1: 0.8
- COC(=O)[C@@H]1C[C@@H]2[C@H](CCC[C@@H]2C(=O)Nc2c[nH]cn2)O1: 3.0